**Geometry, computed (isolated molecules, Å, at the energy minimum)**

23
C8H7FN2O3S2
C -1.822 -0.780 -1.929
H -3.650 1.681 3.386
H 3.554 -1.617 -1.457
C 1.112 0.129 -0.071
C -1.193 -0.264 -0.836
O 3.109 0.827 -1.522
H 3.754 -1.827 0.217
O 3.444 0.554 0.939
C -3.212 1.254 2.488
H -3.514 1.820 1.612
C -0.885 0.674 1.199
H 1.192 1.010 1.851
C 0.564 0.632 1.057
C 0.321 -0.919 -2.315
N -1.738 0.254 0.314
N 3.202 -1.433 -0.529
S 2.860 0.146 -0.295
F 1.341 -1.258 -3.061
H -3.514 0.217 2.375
H -2.846 -0.929 -2.209
O -0.874 -1.183 -2.837
S -1.434 1.362 2.708
C 0.229 -0.350 -1.086

Structure: CSc1cc(S(N)(=O)=O)c2c(F)occ2n1

49
C18H26NOPS2
O 0.773 1.508 2.985
S 3.620 -0.882 -2.594
H -3.557 -1.130 -2.025
S 2.940 -0.980 2.861
H -1.443 -2.680 -2.408
C 0.883 -0.521 1.055
H -4.180 -0.667 -0.426
H 4.153 -1.040 0.313
H -1.516 3.168 0.066
N -0.002 -0.458 2.156
P -1.987 -1.707 -0.204
C -1.039 -0.170 -0.696
C 0.510 -0.395 -2.635
H -0.062 2.312 0.532
H 4.267 0.564 4.044
C 2.256 -0.745 1.244
C -0.884 2.315 -0.185
H -0.397 3.497 -1.946
H -0.250 -3.108 -1.159
H -0.529 0.162 5.058
H -2.691 1.172 -0.482
H -0.784 1.727 -3.613
H -1.653 -0.501 -2.784
H 0.487 -1.355 -3.157
C 3.802 0.597 3.061
C -1.310 -2.958 -1.362
H -1.824 -3.903 -1.185
C -0.907 0.078 -2.239
C 3.103 -0.847 0.140
H -2.172 1.810 -2.550
H 3.083 1.409 3.015
C 2.609 -0.739 -1.157
H -1.485 1.434 4.303
H -4.192 -2.357 -0.918
C -0.004 0.573 3.049
H 4.574 0.710 2.303
H -1.893 0.843 1.035
C 1.247 -0.524 -1.338
H 4.775 -1.047 -1.942
C -1.108 1.560 -2.584
C -0.341 2.458 -1.621
H 0.716 2.184 -1.648
C -3.628 -1.426 -0.977
C 0.394 -0.400 -0.248
H -1.810 -0.275 3.919
C -1.710 1.038 -0.022
C -1.037 0.458 4.142
H 0.997 0.316 -3.308
H -0.795 -1.080 2.134

Structure: CSc1cc(S)c2c(c1NC(C)=O)[C@@]1(P(C)C)CCCC[C@H]1C2

32
C14H13N3S2
C 1.672 1.065 -3.233
H 0.560 3.685 -1.382
H 3.473 -1.182 -2.844
C -1.020 0.318 1.044
N -1.768 -2.202 3.629
H 1.031 3.049 -3.732
N -1.027 -2.251 4.760
C -0.268 -0.649 3.517
C -1.331 -1.210 2.815
H -2.522 -2.853 3.505
H -3.399 0.300 -0.729
N -0.124 -1.329 4.706
H -3.896 -1.265 -1.398
H 2.361 -1.897 -1.679
C 2.427 -1.235 -2.540
C 0.948 2.704 -1.618
S 0.896 2.301 1.073
H 1.859 0.785 -4.261
H -1.279 0.745 0.086
C 1.899 0.134 -2.215
H 1.836 -0.194 -0.096
C 0.477 0.414 2.981
H 1.323 0.834 3.504
C 1.175 1.786 -0.597
C 1.656 0.510 -0.899
S -3.078 -1.560 0.771
C -1.734 -0.749 1.547
C 1.208 2.339 -2.936
C -3.128 -0.748 -0.830
H 1.870 -1.684 -3.361
C 0.077 0.886 1.749
H -2.172 -0.847 -1.339

Structure: CSc1cc(Sc2cccc(C)c2)cc2nn[nH]c12

26
C9H9BrF2N2O2S
F 2.579 0.325 2.217
C 3.564 -2.503 1.784
C -1.141 1.748 -0.540
C 0.779 0.973 0.891
N -2.084 -1.061 -0.392
C -0.832 -0.656 0.257
Br -2.071 3.895 -3.121
O -3.031 -0.289 -0.328
F -0.459 2.949 -0.350
H 3.539 -2.637 0.706
C -2.260 1.960 -2.691
H 1.159 1.982 0.901
H 4.116 -3.325 2.234
C -0.404 0.672 0.228
O -2.107 -2.155 -0.930
C 1.061 -1.354 1.573
N -1.230 1.399 -1.909
S 1.896 -2.615 2.471
H -2.144 1.895 -0.149
C 1.470 -0.023 1.559
H -2.307 1.484 -3.661
H -0.475 -2.674 0.854
H -3.209 1.887 -2.174
C -0.116 -1.656 0.890
H 4.036 -1.563 2.045
H -0.332 1.342 -2.366

Structure: CSc1cc([N+](=O)[O-])c([C@@H](F)NCBr)cc1F

35
C11H20N2SSi
C 0.331 0.070 -3.231
H 0.716 -0.948 -3.316
Si -0.436 0.359 -1.553
H -4.367 -1.485 -1.345
H -1.370 -0.002 1.135
H -0.374 2.839 -1.535
C 0.913 0.110 -0.266
H 1.163 0.754 -3.400
C -2.160 -0.742 1.027
C 2.553 -1.277 0.823
H -2.342 -0.938 -2.296
C 2.327 0.872 1.536
S 2.783 2.195 2.601
H -2.913 -0.553 1.790
C 1.568 -1.126 -0.134
H 4.872 1.077 3.001
H -1.905 2.229 -2.166
C -3.885 -1.578 -0.373
H -3.563 -2.623 -0.245
H 0.861 2.104 0.560
C 4.036 1.402 3.613
H -0.399 0.219 -4.028
H -1.360 -1.934 -1.234
C 1.316 1.122 0.595
H 4.362 2.157 4.324
C -1.140 2.074 -1.403
H 1.314 -1.966 -0.768
H -4.617 -1.346 0.400
N -2.772 -0.650 -0.287
H -1.720 -1.736 1.211
H -1.615 2.220 -0.432
H 3.617 0.549 4.137
N 2.939 -0.299 1.659
H 3.069 -2.221 0.941
C -1.803 -0.924 -1.342

Structure: CSc1cc([Si](C)(C)CN(C)C)ccn1

28
C10H6N6O5S
C -0.338 1.487 0.196
H -0.353 3.773 -1.997
H 0.553 -5.409 2.783
O 0.829 0.296 -4.352
C -0.725 2.190 1.384
H 0.401 2.068 -4.025
O -0.550 4.077 4.124
H 0.836 -2.614 -1.531
O 1.020 -1.633 -3.396
N -0.254 2.178 -0.905
C 0.542 -1.973 -0.720
S 0.669 -4.185 0.803
N 0.770 -0.435 -3.349
O -2.630 3.499 3.783
C 0.398 0.157 -2.112
C -1.057 2.812 2.358
H 1.060 -3.738 3.135
N -0.201 -0.475 1.482
C -0.070 0.086 0.268
C 0.109 1.542 -2.066
C 0.307 -0.606 -0.911
N 0.021 -1.749 1.643
C 0.373 -4.359 2.570
C 0.384 -2.485 0.560
N 0.147 2.373 -3.099
N -1.440 3.513 3.506
H -0.650 -4.096 2.815
O -0.149 3.707 -2.949

Structure: CSc1cc2c([N+](=O)[O-])c(NO)nc(C#C[N+](=O)[O-])c2nn1